**Conformers, calculated (isolated molecules, atoms numbered as in the SMILES, hydrogens last, from a machine-learned potential, ±0.004 eV)**

CC(=O)[C@@H]1CC[C@H](C(F)(F)F)C1

conformer  shape                                relative energy (eV)
1          C1-C2-C4-C5 -171°; C6-C7-C8-F9 62°   0.000
2          C1-C2-C4-C5 -85°; C6-C7-C8-F9 -178°  0.002
3          C1-C2-C4-C5 -64°; C6-C7-C8-F9 -177°  0.005
4          C1-C2-C4-C5 40°; C6-C7-C8-F9 -55°    0.028

COC(=O)CC(=O)OC(=O)COC(F)(F)F

conformer  shape                                                                                     relative energy (eV)
1          C1-O2-C3-O4 2°; O2-C3-C5-C6 -163°; C3-C5-C6-O7 127°; C5-C6-O8-C9 -24°; C6-O8-C9-O10 -27°  0.000
2          C1-O2-C3-O4 -1°; O2-C3-C5-C6 168°; C3-C5-C6-O7 118°; C5-C6-O8-C9 174°; C6-O8-C9-O10 136°  0.063
3          C1-O2-C3-O4 -1°; O2-C3-C5-C6 -16°; C3-C5-C6-O7 108°; C5-C6-O8-C9 158°; C6-O8-C9-O10 153°  0.067
4          C1-O2-C3-O4 -3°; O2-C3-C5-C6 -75°; C3-C5-C6-O7 -11°; C5-C6-O8-C9 165°; C6-O8-C9-O10 133°  0.071
5          C1-O2-C3-O4 1°; O2-C3-C5-C6 6°; C3-C5-C6-O7 -123°; C5-C6-O8-C9 9°; C6-O8-C9-O10 16°       0.071

Nc1ccc(NC(=O)Nc2ccccc2)cc1

conformer  shape                                                                                          relative energy (eV)
1          H18-N1-C2-C3 -158°; C4-C5-N6-C7 75°; C5-N6-C7-O8 172°; N6-C7-N9-C10 -179°; C7-N9-C10-C11 10°   0.000
2          H18-N1-C2-C3 154°; C4-C5-N6-C7 9°; C5-N6-C7-O8 1°; N6-C7-N9-C10 -4°; C7-N9-C10-C11 -126°       0.051
3          H18-N1-C2-C3 27°; C4-C5-N6-C7 14°; C5-N6-C7-O8 -2°; N6-C7-N9-C10 178°; C7-N9-C10-C11 -167°     0.080
4          H18-N1-C2-C3 27°; C4-C5-N6-C7 -151°; C5-N6-C7-O8 -150°; N6-C7-N9-C10 29°; C7-N9-C10-C11 -157°  0.135

C=C(S)CO/C=C/Oc1ccccc1

conformer  shape                                                                                        relative energy (eV)
1          C1-C2-S3-H17 -164°; C1-C2-C4-O5 142°; C2-C4-O5-C6 -68°; C4-O5-C6-C7 -1°; C6-C7-O8-C9 -130°   0.000
2          C1-C2-S3-H17 -163°; C1-C2-C4-O5 129°; C2-C4-O5-C6 -64°; C4-O5-C6-C7 135°; C6-C7-O8-C9 134°   0.030
3          C1-C2-S3-H17 -151°; C1-C2-C4-O5 130°; C2-C4-O5-C6 167°; C4-O5-C6-C7 139°; C6-C7-O8-C9 -136°  0.100
4          C1-C2-S3-H17 166°; C1-C2-C4-O5 -143°; C2-C4-O5-C6 70°; C4-O5-C6-C7 -1°; C6-C7-O8-C9 35°      0.141
5          C1-C2-S3-H17 -151°; C1-C2-C4-O5 130°; C2-C4-O5-C6 176°; C4-O5-C6-C7 2°; C6-C7-O8-C9 15°      0.146

CC(C)c1ccnc(C[C@@H]2CNCSC2)c1

conformer  shape                                                                         relative energy (eV)
1          C1-C2-C4-C5 -119°; N7-C8-C9-C10 69°; C8-C9-C10-C11 -180°; C9 on C10 axial     0.000
2          C1-C2-C4-C5 62°; N7-C8-C9-C10 89°; C8-C9-C10-C11 -48°; C9 on C10 axial        0.011
3          C1-C2-C4-C5 61°; N7-C8-C9-C10 67°; C8-C9-C10-C11 -176°; C9 on C10 equatorial  0.011
4          C1-C2-C4-C5 62°; N7-C8-C9-C10 61°; C8-C9-C10-C11 -174°; C9 on C10 equatorial  0.011
5          C1-C2-C4-C5 -117°; N7-C8-C9-C10 -61°; C8-C9-C10-C11 -56°; C9 on C10 axial     0.038

CC(C)[C@@H]1C[C@@H](C=O)CC[C@@H]1N(C)C

conformer  shape                                                                                                                 relative energy (eV)
1          C1-C2-C4-C5 -43°; C5-C6-C7-O8 121°; C10-C11-N12-C13 172°; C2 on C4 axial; C7 on C6 equatorial; N12 on C11 equatorial  0.000
2          C1-C2-C4-C5 -43°; C5-C6-C7-O8 -119°; C10-C11-N12-C13 52°; C2 on C4 axial; C7 on C6 equatorial; N12 on C11 equatorial  0.015
3          C1-C2-C4-C5 77°; C5-C6-C7-O8 -123°; C10-C11-N12-C13 47°; C2 on C4 axial; C7 on C6 equatorial; N12 on C11 equatorial   0.077
4          C1-C2-C4-C5 -142°; C5-C6-C7-O8 120°; C10-C11-N12-C13 38°; C2 on C4 axial; C7 on C6 equatorial; N12 on C11 equatorial  0.115
5          C1-C2-C4-C5 -65°; C5-C6-C7-O8 123°; C10-C11-N12-C13 -50°; C2 on C4 axial; C7 on C6 equatorial; N12 on C11 equatorial  0.160